A relaxed molecule, computed positions (Å). Atoms in the order of the SMILES, hydrogens last

## CC(C)[C@H](C)Br

C4 [C@H]: H14, C5, Br6 anticlockwise seen from C2

{"atoms": ["C", "C", "C", "C", "C", "Br", "H", "H", "H", "H", "H", "H", "H", "H", "H", "H", "H"],
 "positions": [[1.26, -0.63, 0.7], [0.22, -0.4, -0.39], [-0.47, -1.7, -0.77], [-0.78, 0.7, -0.07], [-0.16, 2.06, 0.17], [-1.88, 0.23, 1.5], [0.78, -0.99, 1.61], [1.97, -1.38, 0.37], [1.81, 0.27, 0.94], [0.74, -0.03, -1.28], [-1.24, -1.55, -1.53], [-0.95, -2.15, 0.1], [0.25, -2.42, -1.16], [-1.52, 0.76, -0.87], [0.45, 2.07, 1.07], [0.46, 2.33, -0.68], [-0.93, 2.82, 0.29]]}